A relaxed molecule: calculated positions (Å); atoms in the order of the SMILES, hydrogens last

O=C(/C=C\[C@H](O)CO)c1ccc(Cl)cc1:

| atom | x (Å) | y (Å) | z (Å) |
| --- | --- | --- | --- |
| O1 | -1.51 | 0.43 | 0.28 |
| C2 | -0.44 | 0.31 | -0.30 |
| C3 | 0.83 | 0.74 | 0.32 |
| C4 | 1.03 | 0.79 | 1.65 |
| C5 | 0.03 | 0.37 | 2.70 |
| O6 | -0.99 | 1.35 | 2.86 |
| C7 | 0.69 | 0.24 | 4.06 |
| O8 | 1.23 | 1.48 | 4.48 |
| C9 | -0.40 | -0.26 | -1.67 |
| C10 | 0.79 | -0.70 | -2.26 |
| C11 | 0.78 | -1.25 | -3.54 |
| C12 | -0.43 | -1.35 | -4.22 |
| Cl13 | -0.44 | -2.02 | -5.81 |
| C14 | -1.62 | -0.93 | -3.65 |
| C15 | -1.60 | -0.39 | -2.37 |
| H16 | 1.63 | 1.05 | -0.34 |
| H17 | 1.98 | 1.16 | 2.02 |
| H18 | -0.42 | -0.59 | 2.42 |
| H19 | -1.47 | 1.35 | 2.02 |
| H20 | 1.51 | -0.47 | 4.01 |
| H21 | -0.05 | -0.13 | 4.77 |
| H22 | 0.52 | 2.12 | 4.40 |
| H23 | 1.72 | -0.63 | -1.73 |
| H24 | 1.69 | -1.59 | -4.00 |
| H25 | -2.54 | -1.02 | -4.20 |
| H26 | -2.52 | -0.06 | -1.90 |

Bonds of each atom but hydrogen, with their lengths:
O1: C2 1.22
C2: O1 1.22, C3 1.48, C9 1.48
C3: C2 1.48, C4 1.35, H16 1.08
C4: C3 1.35, C5 1.51, H17 1.08
C5: C4 1.51, O6 1.42, C7 1.52, H18 1.10
O6: C5 1.42, H19 0.97
C7: C5 1.52, O8 1.42, H20 1.09, H21 1.09
O8: C7 1.42, H22 0.96
C9: C2 1.48, C10 1.40, C15 1.40
C10: C9 1.40, C11 1.39, H23 1.07
C11: C10 1.39, C12 1.39, H24 1.07
C12: C11 1.39, Cl13 1.73, C14 1.38
Cl13: C12 1.73
C14: C12 1.38, C15 1.39, H25 1.08
C15: C9 1.40, C14 1.39, H26 1.08

Double bonds: O1=C2, C3=C4
Aromatic bonds: C9:C10, C9:C15, C10:C11, C11:C12, C12:C14, C14:C15

C5 [C@H]: H18, O6, C7 anticlockwise seen from C4
C3=C4 Z: C2 and C5 on the same side